## Conformers, calculated (gas phase, atoms numbered as in the SMILES, hydrogens last, ±0.4 kJ/mol)

### CS(=O)(=O)/C=C/CF

conformer: shape | energy above the lowest (kJ/mol)
1: C1-S2-C5-C6 115°; C5-C6-C7-F8 2° | 0.0
2: C1-S2-C5-C6 113°; C5-C6-C7-F8 129° | 6.2
3: C1-S2-C5-C6 -179°; C5-C6-C7-F8 0° | 16.0

### CS(=O)(=O)/C=C\CF

1: C1-S2-C5-C6 -114°; C5-C6-C7-F8 170° | 0.0
2: C1-S2-C5-C6 86°; C5-C6-C7-F8 -69° | 8.4

### CS(=O)(=O)/C=C/CN

1: C1-S2-C5-C6 -115°; C5-C6-C7-N8 4°; C6-C7-N8-H16 71° | 0.0
2: C1-S2-C5-C6 115°; C5-C6-C7-N8 8°; C6-C7-N8-H16 74° | 2.0
3: C1-S2-C5-C6 113°; C5-C6-C7-N8 1°; C6-C7-N8-H16 59° | 2.4
4: C1-S2-C5-C6 113°; C5-C6-C7-N8 -117°; C6-C7-N8-H16 55° | 4.3

### CS(=O)(=O)/C=C\CN

1: C1-S2-C5-C6 86°; C5-C6-C7-N8 96°; C6-C7-N8-H16 -75° | 0.0
2: C1-S2-C5-C6 85°; C5-C6-C7-N8 -28°; C6-C7-N8-H16 -163°; hydrogen bond N8-H···O4 2.06 Å | 1.0
3: C1-S2-C5-C6 107°; C5-C6-C7-N8 -152°; C6-C7-N8-H16 -168° | 3.6
4: C1-S2-C5-C6 -151°; C5-C6-C7-N8 97°; C6-C7-N8-H16 -76° | 3.9
5: C1-S2-C5-C6 -71°; C5-C6-C7-N8 98°; C6-C7-N8-H16 62° | 4.7

### CS(=O)(=O)C/C=C/C#N

1: C1-S2-C5-C6 -64°; S2-C5-C6-C7 121° | 0.0
2: C1-S2-C5-C6 59°; S2-C5-C6-C7 74° | 3.6
3: C1-S2-C5-C6 -174°; S2-C5-C6-C7 -108° | 4.7
4: C1-S2-C5-C6 -180°; S2-C5-C6-C7 0° | 11.4

### CS(=O)(=O)C/C=C\CC#N

1: C1-S2-C5-C6 -68°; S2-C5-C6-C7 128°; C6-C7-C8-C9 -68° | 0.0
2: C1-S2-C5-C6 -58°; S2-C5-C6-C7 -80°; C6-C7-C8-C9 -130° | 0.5
3: C1-S2-C5-C6 -176°; S2-C5-C6-C7 -86°; C6-C7-C8-C9 -125° | 1.9
4: C1-S2-C5-C6 176°; S2-C5-C6-C7 90°; C6-C7-C8-C9 101° | 2.3